# Conformers, calculated (gas phase, atoms numbered as in the SMILES, hydrogens last, ±0.1 kcal/mol)

## COc1cnc(NS(=O)(=O)c2ccoc2)nc1Br

conformer: shape | ΔE (kcal/mol)
1: C1-O2-C3-C4 -1°; N5-C6-N7-S8 158°; C6-N7-S8-O9 -168°; N7-S8-C11-C12 81° | 0.00
2: C1-O2-C3-C4 1°; N5-C6-N7-S8 165°; C6-N7-S8-O9 -42°; N7-S8-C11-C12 81° | 0.01
3: C1-O2-C3-C4 1°; N5-C6-N7-S8 1°; C6-N7-S8-O9 177°; N7-S8-C11-C12 80° | 0.56
4: C1-O2-C3-C4 2°; N5-C6-N7-S8 -24°; C6-N7-S8-O9 -35°; N7-S8-C11-C12 -82° | 0.87

## CC(C)CN(CBr)c1nnc(O)s1

1: C1-C2-C4-N5 -175°; C2-C4-N5-C6 88°; C4-N5-C6-Br7 78°; C4-N5-C8-N9 16°; N10-C11-O12-H25 -1° | 0.00
2: C1-C2-C4-N5 -62°; C2-C4-N5-C6 116°; C4-N5-C6-Br7 72°; C4-N5-C8-N9 -170°; N10-C11-O12-H25 0° | 0.50
3: C1-C2-C4-N5 62°; C2-C4-N5-C6 101°; C4-N5-C6-Br7 77°; C4-N5-C8-N9 13°; N10-C11-O12-H25 -1° | 0.55
4: C1-C2-C4-N5 -174°; C2-C4-N5-C6 86°; C4-N5-C6-Br7 73°; C4-N5-C8-N9 -163°; N10-C11-O12-H25 1° | 0.56
5: C1-C2-C4-N5 64°; C2-C4-N5-C6 99°; C4-N5-C6-Br7 73°; C4-N5-C8-N9 -168°; N10-C11-O12-H25 0° | 1.41